## Enthalpies of isomers, calculated (isolated molecules, 298.15 K, machine-learned potential, ±0.3 kcal/mol)

### C6H16NP

| isomer | relative enthalpy (kcal/mol) |
| --- | --- |
| C[C@@H](CN)CP(C)C | 0.0 |
| CP(C)CCCCN | 1.8 |
| CC[C@@H](CN)P(C)C | 2.0 |

### C13H28O3Si2

| isomer | relative enthalpy (kcal/mol) |
| --- | --- |
| CO[C@@H](O)[Si@](C)(C1CCCC1)[C@@H](C=O)[Si](C)(C)C | 0.0 |
| CO[C@@H](O)[Si@](C)(C1CCCC1)[C@H](C=O)[Si](C)(C)C | 0.9 |
| CO[C@@H](O)[Si@@](C)(C1CCCC1)[C@@H](C=O)[Si](C)(C)C | 1.2 |
| CO[C@@H](O)[Si@@](C)(C1CCCC1)[C@H](C=O)[Si](C)(C)C | 2.2 |